Relaxed molecules, computed positions (Å). Atoms in the order of the SMILES, hydrogens last

O=C(CP(=O)(O)O)OCCl

16
O=C(CP(=O)(O)O)OCCl
O 0.632 0.208 1.321
C 0.479 -0.442 0.315
C 0.602 0.097 -1.081
P -0.152 1.731 -1.253
O -0.043 2.326 -2.575
O -1.641 1.427 -0.782
O 0.506 2.577 -0.105
O 0.190 -1.756 0.321
C 0.024 -2.339 1.599
Cl -1.616 -2.073 2.206
H 0.165 -0.587 -1.802
H 1.663 0.216 -1.309
H -2.282 1.875 -1.342
H 0.595 2.053 0.709
H 0.163 -3.403 1.463
H 0.716 -1.910 2.312

C=CO[C@H](/C=C\c1ccc(F)cc1)C(=C)C

31
C=CO[C@H](/C=C\c1ccc(F)cc1)C(=C)C
C -2.882 0.278 -0.300
C -2.757 1.280 0.572
O -1.638 1.716 1.205
C -0.418 1.026 0.908
C -0.400 -0.274 1.650
C -0.063 -1.472 1.160
C 0.413 -1.762 -0.201
C -0.043 -2.917 -0.847
C 0.350 -3.221 -2.143
C 1.226 -2.363 -2.783
F 1.617 -2.652 -4.034
C 1.722 -1.226 -2.173
C 1.311 -0.932 -0.877
C 0.701 1.979 1.259
C 1.749 1.600 1.994
C 0.576 3.353 0.674
H -2.070 -0.363 -0.605
H -3.859 0.096 -0.719
H -3.603 1.885 0.867
H -0.383 0.852 -0.174
H -0.753 -0.207 2.673
H -0.188 -2.334 1.807
H -0.727 -3.576 -0.330
H -0.007 -4.102 -2.654
H 2.422 -0.596 -2.702
H 1.719 -0.064 -0.377
H 2.556 2.291 2.194
H 1.825 0.603 2.403
H -0.300 3.861 1.072
H 1.460 3.947 0.890
H 0.447 3.298 -0.409